## Conformers, computed (isolated molecules, atoms numbered as in the SMILES, hydrogens last, ±0.1 kcal/mol)

### CC(C)(C)c1occ(OCc2nnno2)c1C#Cc1nnno1

conformer: shape | ΔE (kcal/mol)
1: C1-C2-C5-O6 -179°; C7-C8-O9-C10 1°; C8-O9-C10-C11 69°; O9-C10-C11-N12 -132° | 0.00
2: C1-C2-C5-O6 0°; C7-C8-O9-C10 1°; C8-O9-C10-C11 -70°; O9-C10-C11-N12 130° | 0.04
3: C1-C2-C5-O6 -1°; C7-C8-O9-C10 1°; C8-O9-C10-C11 178°; O9-C10-C11-N12 129° | 1.30
4: C1-C2-C5-O6 180°; C7-C8-O9-C10 7°; C8-O9-C10-C11 -87°; O9-C10-C11-N12 -113° | 1.79

### CC(C)(C)c1occc1S(=O)(=O)c1ccccc1C=O

1: C1-C2-C5-O6 -110°; C8-C9-S10-O11 153°; C9-S10-C13-C14 -116°; C17-C18-C19-O20 4° | 0.00
2: C1-C2-C5-O6 -146°; C8-C9-S10-O11 125°; C9-S10-C13-C14 -123°; C17-C18-C19-O20 15° | 0.17
3: C1-C2-C5-O6 -15°; C8-C9-S10-O11 -18°; C9-S10-C13-C14 -8°; C17-C18-C19-O20 6° | 0.22
4: C1-C2-C5-O6 -105°; C8-C9-S10-O11 150°; C9-S10-C13-C14 3°; C17-C18-C19-O20 -3° | 0.23

### CC(C)(C)c1onc2ccc(S(N)(=O)=O)c(N)c12

1: C1-C2-C5-O6 -115°; C10-C11-S12-N13 -106°; C11-S12-N13-H30 -62°; C11-C16-N17-H32 30°; hydrogen bond N17-H···O15 1.96 Å | 0.00
2: C1-C2-C5-O6 2°; C10-C11-S12-N13 -104°; C11-S12-N13-H30 66°; C11-C16-N17-H32 164°; hydrogen bond N17-H···O14 1.95 Å | 0.01
3: C1-C2-C5-O6 -115°; C10-C11-S12-N13 -104°; C11-S12-N13-H30 89°; C11-C16-N17-H32 162°; hydrogen bond N17-H···O15 1.97 Å | 0.79
4: C1-C2-C5-O6 -121°; C10-C11-S12-N13 -58°; C11-S12-N13-H30 -92°; C11-C16-N17-H32 -11°; hydrogen bond N17-H···O14 1.86 Å | 1.59

### CC(C)(C)c1sc(N)cc1[Si@](C)(CF)CBr

1: C1-C2-C5-S6 -100°; S6-C7-N8-H26 51°; C9-C10-Si11-C12 132°; C10-Si11-C13-F14 -66°; C10-Si11-C15-Br16 179° | 0.00
2: C1-C2-C5-S6 -138°; S6-C7-N8-H26 -48°; C9-C10-Si11-C12 -132°; C10-Si11-C13-F14 -170°; C10-Si11-C15-Br16 -68° | 0.54
3: C1-C2-C5-S6 -97°; S6-C7-N8-H26 172°; C9-C10-Si11-C12 -102°; C10-Si11-C13-F14 -54°; C10-Si11-C15-Br16 180° | 1.11
4: C1-C2-C5-S6 -139°; S6-C7-N8-H26 168°; C9-C10-Si11-C12 -14°; C10-Si11-C13-F14 -79°; C10-Si11-C15-Br16 -174° | 1.35
5: C1-C2-C5-S6 25°; S6-C7-N8-H26 -50°; C9-C10-Si11-C12 126°; C10-Si11-C13-F14 65°; C10-Si11-C15-Br16 53° | 1.40

### CC(C)(C)c1snc([Si](C)(C)C)c1C=O

1: C1-C2-C5-S6 -119°; N7-C8-Si9-C10 118°; C8-C13-C14-O15 0° | 0.00
2: C1-C2-C5-S6 -119°; N7-C8-Si9-C10 -119°; C8-C13-C14-O15 180° | 0.44

### CC(C)(C)c1snnc1O

1: C1-C2-C5-S6 120°; N8-C9-O10-H20 -1° | 0.00
2: C1-C2-C5-S6 -179°; N8-C9-O10-H20 0° | 1.76
3: C1-C2-C5-S6 0°; N8-C9-O10-H20 179° | 5.06
4: C1-C2-C5-S6 147°; N8-C9-O10-H20 -169° | 5.72